**Calculated conformers (gas phase, atoms numbered as in the SMILES, hydrogens last, ±0.1 kcal/mol)**

**NC(=O)c1cccc(/C=C\C2CC2)c1**

conformer	shape	relative energy (kcal/mol)
1	H15-N1-C2-O3 10°; N1-C2-C4-C5 -20°; C7-C8-C9-C10 -147°; C9-C10-C11-C12 163°	0.00
2	H15-N1-C2-O3 9°; N1-C2-C4-C5 164°; C7-C8-C9-C10 -143°; C9-C10-C11-C12 161°	0.38
3	H15-N1-C2-O3 160°; N1-C2-C4-C5 -19°; C7-C8-C9-C10 37°; C9-C10-C11-C12 161°	0.48
4	H15-N1-C2-O3 -160°; N1-C2-C4-C5 19°; C7-C8-C9-C10 -151°; C9-C10-C11-C12 48°	1.69
5	H15-N1-C2-O3 -10°; N1-C2-C4-C5 18°; C7-C8-C9-C10 -160°; C9-C10-C11-C12 56°	1.72

**CC(=O)N[C@@H]1CCNC1**

conformer	shape	relative energy (kcal/mol)
1	C1-C2-N4-C5 173°; C2-N4-C5-C6 -83°	0.00
2	C1-C2-N4-C5 -176°; C2-N4-C5-C6 63°; hydrogen bond N8-H···O3 2.28 Å	0.34
3	C1-C2-N4-C5 -171°; C2-N4-C5-C6 -154°	0.45
4	C1-C2-N4-C5 175°; C2-N4-C5-C6 -171°	1.02
5	C1-C2-N4-C5 -177°; C2-N4-C5-C6 53°	1.65

**O=C(O)N(Cl)c1ccco1**

conformer	shape	relative energy (kcal/mol)
1	O1-C2-O3-H11 0°; O1-C2-N4-Cl5 179°; C2-N4-C6-C7 -1°	0.00
2	O1-C2-O3-H11 0°; O1-C2-N4-Cl5 0°; C2-N4-C6-C7 -1°	1.77
3	O1-C2-O3-H11 180°; O1-C2-N4-Cl5 180°; C2-N4-C6-C7 0°	2.88
4	O1-C2-O3-H11 0°; O1-C2-N4-Cl5 1°; C2-N4-C6-C7 -179°	3.06
5	O1-C2-O3-H11 -180°; O1-C2-N4-Cl5 -1°; C2-N4-C6-C7 178°	3.07

**O=C(O)CSCC(F)(F)F**

conformer	shape	relative energy (kcal/mol)
1	O1-C2-O3-H11 1°; O1-C2-C4-S5 14°; C2-C4-S5-C6 -63°; C4-S5-C6-C7 -77°; S5-C6-C7-F8 -178°	0.00
2	O1-C2-O3-H11 1°; O1-C2-C4-S5 -102°; C2-C4-S5-C6 -80°; C4-S5-C6-C7 -83°; S5-C6-C7-F8 -60°	0.36
3	O1-C2-O3-H11 -3°; O1-C2-C4-S5 96°; C2-C4-S5-C6 -58°; C4-S5-C6-C7 111°; S5-C6-C7-F8 180°	1.06
4	O1-C2-O3-H11 -4°; O1-C2-C4-S5 86°; C2-C4-S5-C6 67°; C4-S5-C6-C7 -108°; S5-C6-C7-F8 -61°	1.99
5	O1-C2-O3-H11 0°; O1-C2-C4-S5 19°; C2-C4-S5-C6 -68°; C4-S5-C6-C7 -164°; S5-C6-C7-F8 -57°	2.39

**CC#C[C@@H]1COC(=O)[C@@H]1[C@H]1CO1**

conformer	shape	relative energy (kcal/mol)
1	C7-C9-C10-C11 91°	0.00
2	C7-C9-C10-C11 83°	0.79
3	C7-C9-C10-C11 -14°	2.08
4	C7-C9-C10-C11 -4°	2.70

**NC(=O)c1ccc(-c2cccs2)[nH]1**

conformer	shape	relative energy (kcal/mol)
1	H14-N1-C2-O3 -9°; N1-C2-C4-C5 0°; C6-C7-C8-C9 180°	0.00
2	H14-N1-C2-O3 148°; N1-C2-C4-C5 163°; C6-C7-C8-C9 26°	4.46